**Calculated bonds broken and formed (isolated molecules, 298.15 K, bond dissociation enthalpies in kJ/mol, machine-learned potential, ±2 kJ/mol)**

C[Si](C)(C)CPC=O + C → C[Si](C)(C)C + CPC=O
Broken: Si-C in C[Si](C)(C)CPC=O 377.9, C-H in C 438.0
Formed: Si-C in C[Si](C)(C)C 389.1, C-H in CPC=O 412.2
ΔH = 815.9 - 801.3 = 14.6 kJ/mol